**Geometry and vibrations of ONc1nnn(Cc2nccnn2)n1, C5H6N8O (calculated, isolated molecules, Å, at the energy minimum)**

20
C5H6N8O
H -1.073 -1.242 -1.970
N 2.230 -2.246 1.713
H 2.940 -1.780 1.163
C -0.468 3.247 -1.681
N 0.766 -1.315 0.073
H 2.404 -2.626 3.552
N -0.623 2.447 -2.726
N -0.858 1.504 -0.137
H -0.249 4.281 -1.900
C -0.589 2.775 -0.373
O 2.422 -1.806 3.053
C -1.304 -0.707 -1.054
C 0.969 -1.876 1.255
N -1.139 -1.742 1.131
C -0.984 0.752 -1.237
H -2.355 -0.838 -0.805
N -0.562 -1.274 0.045
N -0.173 -2.149 1.919
H -0.473 3.432 0.479
N -0.882 1.159 -2.497

Frequencies (harmonic, cm-1): 20, 38, 46, 80, 164, 168, 246, 286, 324, 326, 370, 424, 454, 510, 628, 665, 674, 700, 787, 800, 838, 858, 881, 898, 980, 1010, 1022, 1032, 1048, 1074, 1108, 1110, 1166, 1199, 1241, 1308, 1337, 1360, 1391, 1415, 1440, 1442, 1457, 1476, 1516, 1577, 1580, 1601, 3094, 3157, 3186, 3211, 3549, 3829
Zero-point energy: 3.850 eV
Entropy at 298.15 K (vibrations below 60 cm^-1 counted as 60): 452.9 J/(mol K)
Rotational constants (GHz): 1.651, 0.370, 0.341